Calculated positions (Å), relaxed positions (Å), forces (eV/Å, ±0.009) and work on the way back, half of force times distance (eV), distorted molecules. Atoms in the order of the SMILES, hydrogens last

CS[C@@](N)(C#N)Cc1cccs1

atom x y z x0 y0 z0 Fx Fy Fz work
C1 2.008 3.161 0.311 2.040 3.167 0.300 1.080 -0.279 -0.248 0.018
S2 1.821 1.715 1.336 1.829 1.703 1.326 0.173 -0.170 0.369 0.000
C3 0.607 0.774 0.391 0.594 0.799 0.338 -0.066 1.290 -2.117 0.073
N4 -0.601 1.578 0.242 -0.620 1.586 0.234 -0.497 -0.151 0.072 0.004
C5 1.123 0.607 -1.024 1.126 0.602 -1.021 -0.589 -0.063 2.312 0.003
N6 1.554 0.417 -2.067 1.558 0.441 -2.083 0.509 -0.136 -1.371 0.010
C7 0.449 -0.551 1.049 0.441 -0.581 1.027 -1.527 -1.709 0.290 0.029
C8 -0.590 -1.465 0.348 -0.587 -1.445 0.369 1.114 1.545 0.988 0.027
C9 -0.437 -2.221 -0.766 -0.438 -2.247 -0.730 -1.470 -0.621 0.847 0.024
C10 -1.629 -2.917 -1.107 -1.646 -2.888 -1.116 -0.638 0.085 -0.530 0.009
C11 -2.688 -2.560 -0.295 -2.694 -2.562 -0.304 0.692 -0.412 -0.492 0.001
S12 -2.176 -1.502 0.927 -2.215 -1.478 0.930 -0.684 0.255 0.407 0.017
H13 1.085 3.642 0.138 1.078 3.639 0.125 -1.023 0.471 -0.084 0.003
H14 2.484 2.925 -0.642 2.516 2.906 -0.642 -0.060 -0.115 0.107 0.000
H15 2.674 3.812 0.863 2.686 3.838 0.860 0.065 0.164 0.110 0.002
H16 -1.330 1.078 -0.282 -1.316 1.084 -0.307 0.516 0.139 0.254 0.001
H17 -0.969 1.762 1.167 -0.993 1.737 1.164 -0.065 0.065 0.030 0.000
H18 0.160 -0.388 2.108 0.177 -0.388 2.068 0.149 -0.107 -0.568 0.013
H19 1.375 -1.079 1.025 1.408 -1.085 1.018 0.796 -0.284 0.166 0.013
H20 0.482 -2.371 -1.204 0.504 -2.363 -1.245 1.734 -0.194 -1.102 0.041
H21 -1.724 -3.602 -1.962 -1.731 -3.562 -1.954 0.054 0.421 0.549 0.010
H22 -3.709 -2.867 -0.357 -3.713 -2.905 -0.359 -0.262 -0.194 0.010 0.004

Sum of the work: 0.302 eV. Energy above the relaxed shape: 0.300 eV

C=C/C=N\F

atom x y z x0 y0 z0 Fx Fy Fz work
C1 0.738 1.075 0.658 0.842 1.044 0.719 3.362 -0.748 4.682 0.329
C2 0.054 0.415 -0.213 0.081 0.425 -0.189 -1.428 -0.244 -1.141 -0.034
C3 -0.423 -0.943 0.040 -0.387 -0.931 0.039 3.563 4.113 2.866 0.087
N4 -1.047 -1.658 -0.690 -1.108 -1.664 -0.722 -3.840 -3.355 -4.569 0.200
F5 -1.417 -0.922 -1.932 -1.422 -0.950 -1.898 0.486 -0.640 1.224 0.029
H6 1.201 2.031 0.588 1.195 2.052 0.561 -0.318 0.742 -0.685 0.018
H7 1.167 0.566 1.620 1.126 0.554 1.641 -1.218 0.680 -1.640 0.004
H8 -0.205 0.979 -1.076 -0.207 0.909 -1.109 -0.507 -0.346 -0.852 0.027
H9 -0.103 -1.398 0.967 -0.119 -1.440 0.958 -0.101 -0.203 0.117 0.005

Sum of the work: 0.664 eV. Energy above the relaxed shape: 0.660 eV